**Conformers, calculated (gas phase, atoms numbered as in the SMILES, hydrogens last, machine-learned potential, ±0.1 kcal/mol)**

C#C[C@H]1C[C@@H](C(N)=O)OC1=O:

conformer: shape, energy above the lowest (kcal/mol)
1: C4-C5-C6-N7 113°; C5-C6-N7-H17 6°, 0.00
2: C4-C5-C6-N7 130°; C5-C6-N7-H17 -5°, 0.17
3: C4-C5-C6-N7 -91°; C5-C6-N7-H17 -178°, 6.08

C=C[C@H]1CC[C@H](F)[C@H](NC)[C@@H]1[C@H](Nc1ccc[nH]1)O/C=N/O:

1: C1-C2-C3-C4 -7°; C6-C8-N9-C10 148°; C8-C11-C12-N13 163°; C11-C12-N13-C14 -56°; C12-N13-C14-C15 -75°; C2 on C3 equatorial; F7 on C6 equatorial; N9 on C8 axial; C12 on C11 equatorial, 0.00
2: C1-C2-C3-C4 110°; C6-C8-N9-C10 98°; C8-C11-C12-N13 160°; C11-C12-N13-C14 164°; C12-N13-C14-C15 29°; C2 on C3 equatorial; F7 on C6 equatorial; N9 on C8 axial; C12 on C11 equatorial; hydrogen bond N13-H···N21 2.26 Å, 2.26
3: C1-C2-C3-C4 118°; C6-C8-N9-C10 145°; C8-C11-C12-N13 49°; C11-C12-N13-C14 176°; C12-N13-C14-C15 98°; C2 on C3 equatorial; F7 on C6 equatorial; N9 on C8 axial; C12 on C11 equatorial, 3.43
4: C1-C2-C3-C4 -138°; C6-C8-N9-C10 156°; C8-C11-C12-N13 -149°; C11-C12-N13-C14 -61°; C12-N13-C14-C15 -24°; C2 on C3 axial; F7 on C6 axial; N9 on C8 equatorial; C12 on C11 axial, 3.96
5: C1-C2-C3-C4 -9°; C6-C8-N9-C10 -33°; C8-C11-C12-N13 -84°; C11-C12-N13-C14 167°; C12-N13-C14-C15 -108°; C2 on C3 equatorial; F7 on C6 equatorial; N9 on C8 axial; C12 on C11 equatorial; hydrogen bond N13-H···N9 2.15 Å, 6.36

C=C[C@H]1CC[C@H](F)[C@H](NC)[C@@H]1[C@@H](Nc1ccc[nH]1)O/C=N/O:

1: C1-C2-C3-C4 -11°; C6-C8-N9-C10 102°; C8-C11-C12-N13 -76°; C11-C12-N13-C14 -174°; C12-N13-C14-C15 -52°; C2 on C3 equatorial; F7 on C6 equatorial; N9 on C8 axial; C12 on C11 equatorial; hydrogen bond N13-H···N9 2.10 Å, 0.00
2: C1-C2-C3-C4 -10°; C6-C8-N9-C10 103°; C8-C11-C12-N13 38°; C11-C12-N13-C14 57°; C12-N13-C14-C15 31°; C2 on C3 equatorial; F7 on C6 equatorial; N9 on C8 axial; C12 on C11 equatorial, 0.02
3: C1-C2-C3-C4 124°; C6-C8-N9-C10 70°; C8-C11-C12-N13 148°; C11-C12-N13-C14 -95°; C12-N13-C14-C15 113°; C2 on C3 equatorial; F7 on C6 equatorial; N9 on C8 axial; C12 on C11 equatorial; hydrogen bond N18-H···N21 2.25 Å, 0.88
4: C1-C2-C3-C4 -6°; C6-C8-N9-C10 51°; C8-C11-C12-N13 -72°; C11-C12-N13-C14 -170°; C12-N13-C14-C15 -2°; hydrogen bond N13-H···N9 2.10 Å, 4.60
5: C1-C2-C3-C4 -138°; C6-C8-N9-C10 96°; C8-C11-C12-N13 51°; C11-C12-N13-C14 -153°; C12-N13-C14-C15 -119°; hydrogen bond N13-H···N21 2.21 Å, 4.68

C=C[C@H]1CC[C@H](F)[C@@H](NC)[C@@H]1[C@@H](Nc1ccc[nH]1)O/C=N\O:

1: C1-C2-C3-C4 9°; C6-C8-N9-C10 -158°; C8-C11-C12-N13 53°; C11-C12-N13-C14 56°; C12-N13-C14-C15 45°; C2 on C3 axial; F7 on C6 axial; N9 on C8 axial; C12 on C11 axial, 0.00
2: C1-C2-C3-C4 -151°; C6-C8-N9-C10 -156°; C8-C11-C12-N13 52°; C11-C12-N13-C14 -162°; C12-N13-C14-C15 -102°; C2 on C3 axial; F7 on C6 axial; N9 on C8 axial; C12 on C11 axial, 3.81
3: C1-C2-C3-C4 -19°; C6-C8-N9-C10 -86°; C8-C11-C12-N13 -72°; C11-C12-N13-C14 72°; C12-N13-C14-C15 74°, 5.38
4: C1-C2-C3-C4 110°; C6-C8-N9-C10 59°; C8-C11-C12-N13 44°; C11-C12-N13-C14 -156°; C12-N13-C14-C15 -15°; hydrogen bond N13-H···N9 1.91 Å, 6.73
5: C1-C2-C3-C4 -18°; C6-C8-N9-C10 -74°; C8-C11-C12-N13 58°; C11-C12-N13-C14 -153°; C12-N13-C14-C15 -15°; hydrogen bond N13-H···N9 1.93 Å, 7.34

COC(=O)[C@H]1[C@H](S)[C@H]2C[C@H]3CCCC[C@H]3[C@H]2C[C@@H]1C(C)(C)C:

1: C1-O2-C3-O4 0°; O2-C3-C5-C6 111°; C5-C6-S7-H28 69°; C17-C18-C19-C20 -56°, 0.00
2: C1-O2-C3-O4 -3°; O2-C3-C5-C6 -56°; C5-C6-S7-H28 -59°; C17-C18-C19-C20 57°, 0.41
3: C1-O2-C3-O4 -2°; O2-C3-C5-C6 -51°; C5-C6-S7-H28 170°; C17-C18-C19-C20 -76°, 0.86
4: C1-O2-C3-O4 3°; O2-C3-C5-C6 106°; C5-C6-S7-H28 -61°; C17-C18-C19-C20 67°, 3.12
5: C1-O2-C3-O4 3°; O2-C3-C5-C6 122°; C5-C6-S7-H28 -69°; C17-C18-C19-C20 -73°, 3.53

COC(=O)[C@H]1[C@H](S)[C@H]2C[C@@H]3CCCC[C@@H]3[C@H]2C[C@H]1C(C)(C)C:

1: C1-O2-C3-O4 0°; O2-C3-C5-C6 -50°; C5-C6-S7-H28 159°; C17-C18-C19-C20 -63°, 0.00
2: C1-O2-C3-O4 0°; O2-C3-C5-C6 -51°; C5-C6-S7-H28 -57°; C17-C18-C19-C20 -61°, 0.74
3: C1-O2-C3-O4 0°; O2-C3-C5-C6 130°; C5-C6-S7-H28 -64°; C17-C18-C19-C20 -65°, 1.86
4: C1-O2-C3-O4 1°; O2-C3-C5-C6 127°; C5-C6-S7-H28 -77°; C17-C18-C19-C20 59°, 2.15
5: C1-O2-C3-O4 -1°; O2-C3-C5-C6 147°; C5-C6-S7-H28 71°; C17-C18-C19-C20 72°, 2.85